Reaction energies, calculated (gas phase, 298.15 K, from a machine-learned potential, ±3 kJ/mol):

| reaction | heat of reaction (kJ/mol) |
| --- | --- |
| O=CC1CCCC(F)O1 + CN ⇌ CN=CC1CCCC(F)O1 + O | -14 |
| O=CC1CCCC(F)O1 + OO ⇌ O=C(O)C1CCCC(F)O1 + O | -365 |